Conformers, calculated (gas phase, atoms numbered as in the SMILES, hydrogens last, machine-learned potential, ±0.1 kcal/mol)

**C=C/C=C(\CC(C)=O)C(N)=O**

conformer	shape	ΔE (kcal/mol)
1	C1-C2-C3-C4 177°; C3-C4-C5-C6 -99°; C4-C5-C6-C7 87°; C3-C4-C9-N10 168°; C4-C9-N10-H21 -22°; hydrogen bond N10-H···O8 2.02 Å	0.00
2	C1-C2-C3-C4 -180°; C3-C4-C5-C6 -72°; C4-C5-C6-C7 -67°; C3-C4-C9-N10 -23°; C4-C9-N10-H21 -23°	1.51
3	C1-C2-C3-C4 178°; C3-C4-C5-C6 124°; C4-C5-C6-C7 156°; C3-C4-C9-N10 -27°; C4-C9-N10-H21 -171°	1.64
4	C1-C2-C3-C4 -179°; C3-C4-C5-C6 -87°; C4-C5-C6-C7 -119°; C3-C4-C9-N10 -26°; C4-C9-N10-H21 -174°	1.97

**C=C/C=C(/CC)C(=O)C#CC**

conformer	shape	ΔE (kcal/mol)
1	C1-C2-C3-C4 180°; C3-C4-C5-C6 112°; C3-C4-C7-O8 -27°	0.00
2	C1-C2-C3-C4 -180°; C3-C4-C5-C6 -112°; C3-C4-C7-O8 -157°	0.43
3	C1-C2-C3-C4 -179°; C3-C4-C5-C6 -112°; C3-C4-C7-O8 -159°	0.43
4	C1-C2-C3-C4 179°; C3-C4-C5-C6 -3°; C3-C4-C7-O8 26°	0.66
5	C1-C2-C3-C4 -42°; C3-C4-C5-C6 117°; C3-C4-C7-O8 137°	4.09

**C=C/C=C(\CC)C(=O)C#CC**

conformer	shape	ΔE (kcal/mol)
1	C1-C2-C3-C4 -180°; C3-C4-C5-C6 -95°; C3-C4-C7-O8 178°	0.00
2	C1-C2-C3-C4 180°; C3-C4-C5-C6 -93°; C3-C4-C7-O8 -2°	2.26
3	C1-C2-C3-C4 35°; C3-C4-C5-C6 -102°; C3-C4-C7-O8 -179°	3.24
4	C1-C2-C3-C4 -180°; C3-C4-C5-C6 0°; C3-C4-C7-O8 180°	4.01
5	C1-C2-C3-C4 -50°; C3-C4-C5-C6 -105°; C3-C4-C7-O8 -176°	4.61

**C=C/C=C(/CC)C(=O)C#N**

conformer	shape	ΔE (kcal/mol)
1	C1-C2-C3-C4 179°; C3-C4-C5-C6 -107°; C3-C4-C7-O8 14°	0.00
2	C1-C2-C3-C4 180°; C3-C4-C5-C6 -104°; C3-C4-C7-O8 -177°	0.25
3	C1-C2-C3-C4 179°; C3-C4-C5-C6 -1°; C3-C4-C7-O8 -1°	0.43
4	C1-C2-C3-C4 179°; C3-C4-C5-C6 -1°; C3-C4-C7-O8 -180°	0.64
5	C1-C2-C3-C4 45°; C3-C4-C5-C6 -114°; C3-C4-C7-O8 -149°	3.53

**C=C/C=C(/CC)C(=O)C(=C)C**

conformer	shape	ΔE (kcal/mol)
1	C1-C2-C3-C4 -180°; C3-C4-C5-C6 -119°; C3-C4-C7-O8 -119°; C4-C7-C9-C10 10°	0.00
2	C1-C2-C3-C4 -179°; C3-C4-C5-C6 -2°; C3-C4-C7-O8 -113°; C4-C7-C9-C10 5°	0.42
3	C1-C2-C3-C4 179°; C3-C4-C5-C6 -109°; C3-C4-C7-O8 99°; C4-C7-C9-C10 2°	0.73
4	C1-C2-C3-C4 -180°; C3-C4-C5-C6 -117°; C3-C4-C7-O8 -127°; C4-C7-C9-C10 -155°	2.11

**C=C/C=C(/CC)C(=O)C=C**

conformer	shape	ΔE (kcal/mol)
1	C1-C2-C3-C4 -179°; C3-C4-C5-C6 -116°; C3-C4-C7-O8 -121°; C4-C7-C9-C10 8°	0.00
2	C1-C2-C3-C4 -179°; C3-C4-C5-C6 -2°; C3-C4-C7-O8 -115°; C4-C7-C9-C10 3°	0.41
3	C1-C2-C3-C4 -178°; C3-C4-C5-C6 112°; C3-C4-C7-O8 -98°; C4-C7-C9-C10 -5°	0.76
4	C1-C2-C3-C4 -179°; C3-C4-C5-C6 -1°; C3-C4-C7-O8 -137°; C4-C7-C9-C10 -177°	0.80
5	C1-C2-C3-C4 -180°; C3-C4-C5-C6 13°; C3-C4-C7-O8 -33°; C4-C7-C9-C10 169°	1.52